**Computed geometry of O=C[C@H](/C=C/C(=O)O)c1ccco1, C9H8O4 (gas phase, Å, at the energy minimum)**

21
C9H8O4
C -0.90 -1.05 2.69
C -1.37 -0.61 1.42
H 0.82 -0.20 3.84
O 2.07 -0.18 -3.38
O 0.37 0.65 2.01
C -0.56 0.42 1.05
C -0.50 1.27 -0.17
C 1.90 -0.80 -2.36
H 1.05 -1.04 -0.35
C 0.15 -0.26 3.00
C -1.91 1.56 -0.65
H -2.58 1.99 0.11
C 1.07 -0.39 -1.21
H 3.01 -2.19 -2.92
O -2.30 1.34 -1.77
H 0.42 1.33 -2.18
O 2.48 -2.00 -2.13
H -0.10 2.25 0.14
H -1.30 -1.84 3.30
C 0.37 0.74 -1.27
H -2.19 -1.00 0.84

Rotational constants (GHz): 1.053, 0.527, 0.394